**Calculated proton affinities (gas phase, 298.15 K, ±2 kJ/mol)**

O=C(C=C(O)CO)C[N+](=O)[O-]

| ion formed | atom | proton affinity (kJ/mol) |
| --- | --- | --- |
| O=[N+]([O-])CC(=[OH+])C=C(O)CO | O | 851.7 |
| O=C(C=C(O)C[OH2+])C[N+](=O)[O-] | O | 756.1 |

O=C(C=C(O)CO)Cc1ccc(Cl)cc1

| ion formed | atom | proton affinity (kJ/mol) |
| --- | --- | --- |
| OCC(O)=CC(=[OH+])Cc1ccc(Cl)cc1 | O | 883.8 |

O=C(C=C(O)Cc1ccccc1)Cc1cccs1

| ion formed | atom | proton affinity (kJ/mol) |
| --- | --- | --- |
| OC(=CC(=[OH+])Cc1cccs1)Cc1ccccc1 | O | 891.4 |

O=C(C=C(O)F)CC(F)F

| ion formed | atom | proton affinity (kJ/mol) |
| --- | --- | --- |
| OC(F)=CC(=[OH+])CC(F)F | O | 812.3 |